# Geometry and vibrations (computed, isolated molecules, Å, at the energy minimum)

## Fc1occc1Br, C4H2BrFO

Vibrational wavenumbers, cm⁻¹: 168, 201, 289, 343, 508, 614, 635, 697, 726, 860, 897, 1036, 1090, 1176, 1216, 1306, 1434, 1561, 1701, 3275, 3308
Zero-point energy: 32.9 kcal/mol
Entropy at 298.15 K (vibrations below 60 cm^-1 counted as 60): 334.2 J/(mol K)
Rotational constants (GHz): 3.724, 1.202, 0.909

9
Fc1occc1Br
F 1.8513 0.2053 -1.6343
C 0.9084 0.1270 -0.7344
O 1.1808 0.7037 0.4410
C 0.0691 0.5032 1.2218
C -0.8733 -0.1852 0.5401
C -0.3176 -0.4357 -0.7598
Br -1.0978 -1.3405 -2.1821
H 0.1211 0.9092 2.2130
H -1.8419 -0.4868 0.8945

## Fc1onc(Cc2cccc(Nc3ccncn3)c2)c1S, C14H11FN4OS

Vibrational wavenumbers, cm⁻¹: 15, 25, 36, 42, 58, 80, 147, 156, 182, 214, 216, 235, 243, 262, 296, 325, 376, 384, 393, 448, 471, 483, 521, 552, 555, 593, 607, 632, 650, 681, 696, 712, 722, 768, 789, 798, 828, 845, 889, 900, 913, 918, 943, 974, 986, 993, 994, 1005, 1018, 1022, 1055, 1100, 1112, 1163, 1185, 1190, 1198, 1199, 1220, 1280, 1307, 1325, 1341, 1346, 1360, 1372, 1426, 1455, 1463, 1473, 1495, 1521, 1553, 1564, 1615, 1628, 1642, 1662, 1685, 2672, 3056, 3108, 3177, 3179, 3185, 3186, 3194, 3204, 3226, 3615
Zero-point energy: 146.3 kcal/mol
Entropy at 298.15 K (vibrations below 60 cm^-1 counted as 60): 571.0 J/(mol K)
Rotational constants (GHz): 0.536, 0.152, 0.129

32
Fc1onc(Cc2cccc(Nc3ccncn3)c2)c1S
F 4.8946 -0.0602 -2.8117
C 4.3494 0.3812 -1.7168
O 5.0036 1.3503 -1.1058
N 4.2600 1.6940 0.0503
C 3.2257 0.8940 0.0551
C 2.2055 0.9891 1.1374
C 0.8501 1.3677 0.5857
C 0.7019 2.5145 -0.1932
C -0.5504 2.8554 -0.6895
C -1.6516 2.0451 -0.4430
C -1.5076 0.8906 0.3255
N -2.6360 0.1005 0.5862
C -2.7302 -1.2645 0.5850
C -1.6821 -2.1374 0.2617
C -1.9732 -3.4859 0.3044
N -3.1758 -3.9772 0.6309
C -4.0944 -3.0536 0.8992
N -3.9461 -1.7321 0.8950
C -0.2568 0.5708 0.8544
C 3.2138 0.0164 -1.0745
S 2.1003 -1.2628 -1.4927
H 2.1366 0.0255 1.6428
H 2.5507 1.7262 1.8626
H 1.5621 3.1358 -0.4057
H -0.6691 3.7478 -1.2872
H -2.6211 2.2958 -0.8523
H -3.5292 0.5602 0.6479
H -0.7021 -1.7908 -0.0243
H -1.2080 -4.2124 0.0624
H -5.0826 -3.4149 1.1519
H -0.1481 -0.2967 1.4900
H 1.1100 -0.4727 -1.9317

## Fc1sc(OC(F)(F)F)c(F)c1F, C5F6OS

Vibrational wavenumbers, cm⁻¹: 28, 59, 75, 160, 184, 225, 255, 276, 287, 336, 340, 451, 494, 511, 518, 555, 573, 631, 660, 668, 735, 868, 925, 1038, 1124, 1209, 1231, 1242, 1319, 1331, 1497, 1646, 1709
Zero-point energy: 33.1 kcal/mol
Entropy at 298.15 K (vibrations below 60 cm^-1 counted as 60): 444.9 J/(mol K)
Rotational constants (GHz): 1.321, 0.463, 0.373

13
Fc1sc(OC(F)(F)F)c(F)c1F
F 2.8363 0.5266 -2.1637
C 1.9311 0.2411 -1.2447
S 0.4737 -0.5636 -1.6885
C -0.0626 -0.5132 -0.0412
O -1.2285 -1.1226 0.3391
C -2.3410 -0.3308 0.3057
F -3.3433 -1.0545 0.7490
F -2.6129 0.0781 -0.9293
F -2.2048 0.7455 1.0662
C 0.8412 0.0823 0.7746
F 0.7020 0.2386 2.0784
C 2.0020 0.5285 0.0765
F 3.0069 1.1439 0.6780

## Fc1sccc1C(F)(F)F, C5H2F4S

Vibrational wavenumbers, cm⁻¹: 8, 119, 146, 243, 305, 348, 393, 428, 498, 542, 559, 594, 652, 731, 739, 745, 852, 903, 917, 1110, 1163, 1190, 1221, 1242, 1337, 1445, 1507, 1635, 3242, 3267
Zero-point energy: 40.1 kcal/mol
Entropy at 298.15 K (vibrations below 60 cm^-1 counted as 60): 384.1 J/(mol K)
Rotational constants (GHz): 2.118, 0.880, 0.697

12
Fc1sccc1C(F)(F)F
F 1.4329 0.5106 1.9792
C 0.4927 0.6957 1.0681
S -0.4404 2.1313 1.0791
C -1.3164 1.5897 -0.2972
C -0.9000 0.3679 -0.7287
C 0.1586 -0.1616 0.0655
C 0.8304 -1.4735 -0.1612
F 0.3022 -2.1023 -1.2154
F 0.7108 -2.2885 0.8921
F 2.1396 -1.3319 -0.3947
H -2.0915 2.2106 -0.7103
H -1.3189 -0.1480 -1.5766

## Fc1snc(C(F)(F)F)c1Cl, C4ClF4NS

Vibrational wavenumbers, cm⁻¹: 40, 96, 132, 181, 208, 304, 316, 319, 383, 444, 459, 532, 558, 588, 654, 732, 742, 839, 883, 978, 1195, 1224, 1246, 1274, 1452, 1490, 1607
Zero-point energy: 27.0 kcal/mol
Entropy at 298.15 K (vibrations below 60 cm^-1 counted as 60): 409.6 J/(mol K)
Rotational constants (GHz): 1.225, 0.712, 0.489

11
Fc1snc(C(F)(F)F)c1Cl
F 1.2725 2.0259 -2.1675
C 1.0510 1.0072 -1.3662
S 2.1026 -0.3329 -1.2469
N 1.1843 -1.1006 -0.1212
C 0.1230 -0.3812 0.1603
C -0.8685 -0.8994 1.1706
F -2.0724 -1.0495 0.6112
F -0.4946 -2.0666 1.6666
F -1.0026 -0.0386 2.1831
C -0.0151 0.8535 -0.5269
Cl -1.2801 1.9822 -0.3630